Bond dissociation enthalpies, computed (isolated molecules, 298.15 K, ±1.8 kJ/mol)

**N#Cc1ncsn1**

{"bond": "C-C", "radicals_formed": "[C]#N + [c]1ncsn1", "bond_dissociation_enthalpy_kj_per_mol": 537.8}
{"bond": "C-H", "radicals_formed": "N#Cc1n[c]sn1 + [H] (hydrogen atom)", "bond_dissociation_enthalpy_kj_per_mol": 476.7}

**N#Cc1nn[nH]n1**

{"bond": "C-C", "radicals_formed": "[C]#N + [c]1nn[nH]n1", "bond_dissociation_enthalpy_kj_per_mol": 567.1}
{"bond": "N-H", "radicals_formed": "N#CC1=N[N]N=N1 + [H] (hydrogen atom)", "bond_dissociation_enthalpy_kj_per_mol": 474.9}

**N#Cc1nnc(F)s1**

{"bond": "C-C", "radicals_formed": "[C]#N + Fc1nn[c]s1", "bond_dissociation_enthalpy_kj_per_mol": 530.4}
{"bond": "C-F", "radicals_formed": "N#Cc1nn[c]s1 + [F] (fluorine atom)", "bond_dissociation_enthalpy_kj_per_mol": 513.4}

**N#Cc1nnc(N)[nH]1**

{"bond": "C-C", "radicals_formed": "[C]#N + Nc1nn[c][nH]1", "bond_dissociation_enthalpy_kj_per_mol": 562.8}
{"bond": "C-N", "radicals_formed": "N#Cc1nn[c][nH]1 + [NH2] (amino radical)", "bond_dissociation_enthalpy_kj_per_mol": 476.8}
{"bond": "N-H", "radicals_formed": "N#Cc1nnc([NH])[nH]1 + [H] (hydrogen atom)", "bond_dissociation_enthalpy_kj_per_mol": 378.5}
{"bond": "N-H", "radicals_formed": "N#CC1=NN=C(N)[N]1 + [H] (hydrogen atom)", "bond_dissociation_enthalpy_kj_per_mol": 356.8}

**N#Cc1nnc[nH]1**

{"bond": "C-C", "radicals_formed": "[C]#N + [c]1nnc[nH]1", "bond_dissociation_enthalpy_kj_per_mol": 561.4}
{"bond": "C-H", "radicals_formed": "N#Cc1nn[c][nH]1 + [H] (hydrogen atom)", "bond_dissociation_enthalpy_kj_per_mol": 500.6}
{"bond": "N-H", "radicals_formed": "N#CC1=NN=C[N]1 + [H] (hydrogen atom)", "bond_dissociation_enthalpy_kj_per_mol": 433.2}

**N#Cc1nncnc1F**

{"bond": "C-C", "radicals_formed": "[C]#N + Fc1[c]nncn1", "bond_dissociation_enthalpy_kj_per_mol": 513.4}
{"bond": "C-F", "radicals_formed": "N#Cc1[c]ncnn1 + [F] (fluorine atom)", "bond_dissociation_enthalpy_kj_per_mol": 513.9}
{"bond": "C-H", "radicals_formed": "N#Cc1nn[c]nc1F + [H] (hydrogen atom)", "bond_dissociation_enthalpy_kj_per_mol": 469.7}

**N#Cc1nnco1**

{"bond": "C-C", "radicals_formed": "[C]#N + [c]1nnco1", "bond_dissociation_enthalpy_kj_per_mol": 557.0}
{"bond": "C-H", "radicals_formed": "N#Cc1nn[c]o1 + [H] (hydrogen atom)", "bond_dissociation_enthalpy_kj_per_mol": 511.0}

**N#Cc1nncs1**

{"bond": "C-C", "radicals_formed": "[C]#N + [c]1nncs1", "bond_dissociation_enthalpy_kj_per_mol": 535.9}
{"bond": "C-H", "radicals_formed": "N#Cc1nn[c]s1 + [H] (hydrogen atom)", "bond_dissociation_enthalpy_kj_per_mol": 479.8}